Deprotonation enthalpies of CP(C)C=C=CCC(N)=O, calculated (isolated molecules, 298.15 K, from a machine-learned potential, ±0.5 kcal/mol):

{"ion_formed": "CP(C)C=C=CCC([NH-])=O", "atom": "N", "deprotonation_enthalpy_kcal_per_mol": 356.1}
{"ion_formed": "CP(C)C=C=C[CH-]C(N)=O", "atom": "C", "deprotonation_enthalpy_kcal_per_mol": 357.7}